Calculated bond dissociation enthalpies (isolated molecules, 298.15 K, some bonds left out, machine-learned potential, ±2 kJ/mol)

CCC1CCN(O)C(=O)C1

| bond | radicals formed | bond dissociation enthalpy (kJ/mol) |
| --- | --- | --- |
| C-C | methyl radical, [CH3] + [CH2]C1CCN(O)C(=O)C1 | 375 |
| C-C | ethyl radical, [CH2]C + O=C1C[CH]CCN1O | 369 |
| N-O | CCC1CC[N]C(=O)C1 + hydroxyl radical, [OH] | 301 |
| C-H | [CH2]CC1CCN(O)C(=O)C1 + hydrogen atom, [H] | 423 |
| C-H | C[CH]C1CCN(O)C(=O)C1 + hydrogen atom, [H] | 414 |
| C-H | CC[C]1CCN(O)C(=O)C1 + hydrogen atom, [H] | 409 |
| C-H | CCC1[CH]CN(O)C(=O)C1 + hydrogen atom, [H] | 420 |
| C-H | CCC1C[CH]N(O)C(=O)C1 + hydrogen atom, [H] | 383 |
| O-H | CCC1CCN([O])C(=O)C1 + hydrogen atom, [H] | 350 |
| C-H | CCC1[CH]C(=O)N(O)CC1 + hydrogen atom, [H] | 394 |

CCC(=O)N=[N+]=[N-]

| bond | radicals formed | bond dissociation enthalpy (kJ/mol) |
| --- | --- | --- |
| C-C | methyl radical, [CH3] + [CH2]C(=O)N=[N+]=[N-] | 359 |
| C-C | ethyl radical, [CH2]C + [N-]=[N+]=N[C]=O | 377 |
| C-N | CC[C]=O + [N]=[N+]=[N-] | 328 |
| C-H | [CH2]CC(=O)N=[N+]=[N-] + hydrogen atom, [H] | 426 |
| C-H | C[CH]C(=O)N=[N+]=[N-] + hydrogen atom, [H] | 386 |

CC(C)(C)CC(=O)OCCc1ccccc1

| bond | radicals formed | bond dissociation enthalpy (kJ/mol) |
| --- | --- | --- |
| C-C | methyl radical, [CH3] + C[C](C)CC(=O)OCCc1ccccc1 | 363 |
| C-C | tert-butyl radical, C[C](C)C + [CH2]C(=O)OCCc1ccccc1 | 350 |
| C-C | [CH2]C(C)(C)C + O=[C]OCCc1ccccc1 | 395 |
| C-O | CC(C)(C)C[C]=O + [O]CCc1ccccc1 | 420 |
| C-O | CC(C)(C)CC([O])=O + [CH2]Cc1ccccc1 | 378 |
| C-C | [CH2]OC(=O)CC(C)(C)C + benzyl radical, [CH2]c1ccccc1 | 329 |
| C-C | [CH2]COC(=O)CC(C)(C)C + phenyl radical, [c]1ccccc1 | 438 |
| C-H | [CH2]C(C)(C)CC(=O)OCCc1ccccc1 + hydrogen atom, [H] | 430 |
| C-H | CC(C)(C)[CH]C(=O)OCCc1ccccc1 + hydrogen atom, [H] | 400 |
| C-H | CC(C)(C)CC(=O)O[CH]Cc1ccccc1 + hydrogen atom, [H] | 410 |
| C-H | CC(C)(C)CC(=O)OC[CH]c1ccccc1 + hydrogen atom, [H] | 377 |
| C-H | CC(C)(C)CC(=O)OCCc1[c]cccc1 + hydrogen atom, [H] | 472 |
| C-H | CC(C)(C)CC(=O)OCCc1c[c]ccc1 + hydrogen atom, [H] | 471 |
| C-H | CC(C)(C)CC(=O)OCCc1cc[c]cc1 + hydrogen atom, [H] | 472 |

NC(=O)CC=CCC(F)(F)F

| bond | radicals formed | bond dissociation enthalpy (kJ/mol) |
| --- | --- | --- |
| C-N | amino radical, [NH2] + O=[C]CC=CCC(F)(F)F | 417 |
| C-C | N[C]=O + [CH2]C=CCC(F)(F)F | 307 |
| C-C | [CH2]C(N)=O + [CH]=CCC(F)(F)F | 414 |
| C-C | [CH]=CCC(N)=O + [CH2]C(F)(F)F | 440 |
| C-C | [CH2]C=CCC(N)=O + F[C](F)F | 363 |
| C-F | NC(=O)CC=CC[C](F)F + fluorine atom, [F] | 535 |
| N-H | [NH]C(=O)CC=CCC(F)(F)F + hydrogen atom, [H] | 473 |
| C-H | NC(=O)C[C]=CCC(F)(F)F + hydrogen atom, [H] | 456 |
| C-H | NC(=O)CC=[C]CC(F)(F)F + hydrogen atom, [H] | 462 |
| C-H | NC(=O)CC=C[CH]C(F)(F)F + hydrogen atom, [H] | 381 |

N#Cc1coc(-c2ccccc2)n1

| bond | radicals formed | bond dissociation enthalpy (kJ/mol) |
| --- | --- | --- |
| C-C | [C]#N + [c]1coc(-c2ccccc2)n1 | 575 |
| C-C | N#Cc1co[c]n1 + phenyl radical, [c]1ccccc1 | 543 |
| C-H | N#Cc1[c]oc(-c2ccccc2)n1 + hydrogen atom, [H] | 513 |
| C-H | N#Cc1coc(-c2[c]cccc2)n1 + hydrogen atom, [H] | 476 |
| C-H | N#Cc1coc(-c2c[c]ccc2)n1 + hydrogen atom, [H] | 474 |
| C-H | N#Cc1coc(-c2cc[c]cc2)n1 + hydrogen atom, [H] | 473 |